Conformers (computed, isolated molecules, atoms numbered as in the SMILES, hydrogens last, from a machine-learned potential, ±0.004 eV)

**[SiH3]/C=C/C=C/C=C/[C@H]1CO1**

{"conformer": "1", "shape": "C2-C3-C4-C5 180°; C4-C5-C6-C7 179°; C6-C7-C8-C9 153°", "energy_above_the_lowest_ev": 0.000}
{"conformer": "2", "shape": "C2-C3-C4-C5 -180°; C4-C5-C6-C7 180°; C6-C7-C8-C9 -68°", "energy_above_the_lowest_ev": 0.023}
{"conformer": "3", "shape": "C2-C3-C4-C5 179°; C4-C5-C6-C7 -27°; C6-C7-C8-C9 -68°", "energy_above_the_lowest_ev": 0.156}
{"conformer": "4", "shape": "C2-C3-C4-C5 20°; C4-C5-C6-C7 179°; C6-C7-C8-C9 -70°", "energy_above_the_lowest_ev": 0.159}
{"conformer": "5", "shape": "C2-C3-C4-C5 -26°; C4-C5-C6-C7 180°; C6-C7-C8-C9 36°", "energy_above_the_lowest_ev": 0.236}

**[SiH3]/C=C/C=C\C=C\[C@H]1CO1**

{"conformer": "1", "shape": "C2-C3-C4-C5 -179°; C4-C5-C6-C7 179°; C6-C7-C8-C9 151°", "energy_above_the_lowest_ev": 0.000}
{"conformer": "2", "shape": "C2-C3-C4-C5 -180°; C4-C5-C6-C7 179°; C6-C7-C8-C9 -68°", "energy_above_the_lowest_ev": 0.019}
{"conformer": "3", "shape": "C2-C3-C4-C5 -174°; C4-C5-C6-C7 42°; C6-C7-C8-C9 154°", "energy_above_the_lowest_ev": 0.131}
{"conformer": "4", "shape": "C2-C3-C4-C5 -39°; C4-C5-C6-C7 174°; C6-C7-C8-C9 -66°", "energy_above_the_lowest_ev": 0.161}
{"conformer": "5", "shape": "C2-C3-C4-C5 -174°; C4-C5-C6-C7 42°; C6-C7-C8-C9 -69°", "energy_above_the_lowest_ev": 0.164}

**[SiH3]/C=C/C=C/C=C\Cl**

{"conformer": "1", "shape": "C2-C3-C4-C5 180°; C4-C5-C6-C7 180°", "energy_above_the_lowest_ev": 0.000}
{"conformer": "2", "shape": "C2-C3-C4-C5 24°; C4-C5-C6-C7 180°", "energy_above_the_lowest_ev": 0.133}
{"conformer": "3", "shape": "C2-C3-C4-C5 180°; C4-C5-C6-C7 -5°", "energy_above_the_lowest_ev": 0.158}
{"conformer": "4", "shape": "C2-C3-C4-C5 30°; C4-C5-C6-C7 14°", "energy_above_the_lowest_ev": 0.298}

**C#CC/C=C/C=C/C=O**

{"conformer": "1", "shape": "C2-C3-C4-C5 0°; C4-C5-C6-C7 -180°; C6-C7-C8-O9 -180°", "energy_above_the_lowest_ev": 0.000}
{"conformer": "2", "shape": "C2-C3-C4-C5 -123°; C4-C5-C6-C7 -180°; C6-C7-C8-O9 -180°", "energy_above_the_lowest_ev": 0.034}
{"conformer": "3", "shape": "C2-C3-C4-C5 0°; C4-C5-C6-C7 180°; C6-C7-C8-O9 0°", "energy_above_the_lowest_ev": 0.076}
{"conformer": "4", "shape": "C2-C3-C4-C5 -124°; C4-C5-C6-C7 -180°; C6-C7-C8-O9 2°", "energy_above_the_lowest_ev": 0.113}
{"conformer": "5", "shape": "C2-C3-C4-C5 -1°; C4-C5-C6-C7 -27°; C6-C7-C8-O9 -179°", "energy_above_the_lowest_ev": 0.128}